**Computed effects of one substituent (isolated molecules, 298.15 K, ±2 kJ/mol)**

**Bond dissociation enthalpy**

substituent    molecule                 product                        bond dissociation enthalpy (kJ/mol)
nitro          O=C(NC[N+](=O)[O-])OCBr  O=[C]OCBr + [NH]C[N+](=O)[O-]  427.9
ethyl          CCCNC(=O)OCBr            CCC[NH] + O=[C]OCBr            428.6
carboxy        O=C(O)CNC(=O)OCBr        [NH]CC(=O)O + O=[C]OCBr        429.9
chloro         O=C(NCCl)OCBr            O=[C]OCBr + [NH]CCl            430.4
ethynyl        C#CCNC(=O)OCBr           C#CC[NH] + O=[C]OCBr           431.0
dimethylamino  CN(C)CNC(=O)OCBr         CN(C)C[NH] + O=[C]OCBr         436.3
benzyl         O=C(NCCc1ccccc1)OCBr     O=[C]OCBr + [NH]CCc1ccccc1     438.7
acetamido      CC(=O)NCNC(=O)OCBr       CC(=O)NC[NH] + O=[C]OCBr       444.2

substituent      molecule             product                       bond dissociation enthalpy (kJ/mol)
4-pyridyl        CS(=O)COCOCc1ccncc1  CS(=O)CO[CH]OCc1ccncc1 + [H]  404.8
carbamoyl        CS(=O)COCOCC(N)=O    CS(=O)CO[CH]OCC(N)=O + [H]    408.3
methoxycarbonyl  COC(=O)COCOCS(C)=O   COC(=O)CO[CH]OCS(C)=O + [H]   409.4
H                COCOCS(C)=O          CO[CH]OCS(C)=O + [H]          412.3
2-thienyl        CS(=O)COCOCc1cccs1   CS(=O)CO[CH]OCc1cccs1 + [H]   412.9
aminomethyl      CS(=O)COCOCCN        CS(=O)CO[CH]OCCN + [H]        414.3
methoxymethyl    COCCOCOCS(C)=O       COCCO[CH]OCS(C)=O + [H]       416.0

**Deprotonation enthalpy**

substituent    molecule                  product                      deprotonation enthalpy (kJ/mol)
carboxy        N#CCNC(=O)NCC(=O)O        N#CCNC(=O)[N-]CC(=O)O        1386.0
nitro          N#CCNC(=O)NC[N+](=O)[O-]  N#CCNC(=O)[N-]C[N+](=O)[O-]  1396.2
cyano          N#CCNC(=O)NCC#N           N#CC[N-]C(=O)NCC#N           1398.5
hydroxymethyl  N#CCNC(=O)NCCO            N#CCNC(=O)[N-]CCO            1431.0
acetyl         CC(=O)CNC(=O)NCC#N        CC(=O)C[N-]C(=O)NCC#N        1431.7
acetamido      CC(=O)NCNC(=O)NCC#N       CC(=O)NC[N-]C(=O)NCC#N       1432.8
methylthio     CSCNC(=O)NCC#N            CSC[N-]C(=O)NCC#N            1437.2
ethyl          CCCNC(=O)NCC#N            CCC[N-]C(=O)NCC#N            1462.0